**Bond lengths and angles (calculated, gas phase, atoms numbered as in the SMILES, hydrogens last)**

CS[C@@H]1N[C@H](Cl)C[C@@H]1B(O)O:

bond,length (Å)
C1-S2,1.803
S2-C3,1.838
C3-N4,1.444
N4-C5,1.419
C5-Cl6,1.847
C5-C7,1.532
C7-C8,1.541
C8-B9,1.584
B9-O10,1.357
B9-O11,1.364
C8-C3,1.535

angle,value (degrees)
C1-S2-C3,105.2
S2-C3-N4,116.8
S2-C3-C8,118.3
N4-C3-C8,102.0
C3-N4-C5,113.0
N4-C5-Cl6,113.4
N4-C5-C7,105.5
Cl6-C5-C7,110.8
C5-C7-C8,104.6
C7-C8-B9,114.4
C7-C8-C3,103.6
B9-C8-C3,121.1
C8-B9-O10,125.8
C8-B9-O11,115.4

CC#CCC(=O)O[C@@H](C)Cc1ccc(N)cc1:

bond,length (Å)
C1-C2,1.460
C2#C3,1.205
C3-C4,1.462
C4-C5,1.515
C5=O6,1.203
C5-O7,1.339
O7-C8,1.445
C8-C9,1.513
C8-C10,1.521
C10-C11,1.503
C11:C12,1.392
C12:C13,1.388
C13:C14,1.394
C14-N15,1.402
C14:C16,1.395
C16:C17,1.388
C17:C11,1.394

angle,value (degrees)
C1-C2-C3,179.8
C2-C3-C4,177.9
C3-C4-C5,110.4
C4-C5-O6,124.6
C4-C5-O7,110.8
O6-C5-O7,124.7
C5-O7-C8,116.2
O7-C8-C9,109.5
O7-C8-C10,105.9
C9-C8-C10,113.0
C8-C10-C11,112.8
C10-C11-C12,121.1
C10-C11-C17,121.0
C12-C11-C17,117.8